Proton affinity by substituent (calculated, gas phase, 298.15 K, from a machine-learned potential, ±0.6 kcal/mol):

substituent	molecule	product	proton affinity (kcal/mol)
nitro	O=C(CCO)Nc1cccc([N+](=O)[O-])c1	O=[N+]([O-])c1cccc(NC(=[OH+])CCO)c1	212.3
formyl	O=Cc1cccc(NC(=O)CCO)c1	O=Cc1cccc(NC(=[OH+])CCO)c1	216.0
mercapto	O=C(CCO)Nc1cccc(S)c1	OCCC(=[OH+])Nc1cccc(S)c1	218.2
H	O=C(CCO)Nc1ccccc1	OCCC(=[OH+])Nc1ccccc1	220.3
amino	Nc1cccc(NC(=O)CCO)c1	Nc1cccc(NC(=[OH+])CCO)c1	221.1

substituent	molecule	product	proton affinity (kcal/mol)
methylsulfonyl	C=CCNCS(C)(=O)=O	C=CC[NH2+]CS(C)(=O)=O	216.1
hydroxy	C=CCNCO	C=CC[NH2+]CO	219.7
methoxy	C=CCNCOC	C=CC[NH2+]COC	221.8
vinyl	C=CCNCC=C	C=CC[NH2+]CC=C	226.0
benzyl	C=CCNCCc1ccccc1	C=CC[NH2+]CCc1ccccc1	231.3

substituent	molecule	product	proton affinity (kcal/mol)
methylsulfonyl	CC(=O)c1cnc(S(C)(=O)=O)nc1	CC(=O)c1cnc(S(C)(=O)=O)[nH+]c1	208.6
mercapto	CC(=O)c1cnc(S)nc1	CC(=O)c1cnc(S)[nH+]c1	211.0
acetoxy	CC(=O)Oc1ncc(C(C)=O)cn1	CC(=O)Oc1ncc(C(C)=O)c[nH+]1	216.0
carbamoyl	CC(=O)c1cnc(C(N)=O)nc1	CC(=O)c1cnc(C(N)=O)[nH+]c1	218.2
acetamido	CC(=O)Nc1ncc(C(C)=O)cn1	CC(=O)Nc1ncc(C(C)=O)c[nH+]1	223.9